## Conformers (calculated, isolated molecules, atoms numbered as in the SMILES, hydrogens last, ±0.4 kJ/mol)

### CC(=O)CCSCC(=O)O

conformer: shape, relative energy (kJ/mol)
1: C1-C2-C4-C5 -164°; C2-C4-C5-S6 71°; C4-C5-S6-C7 -108°; C5-S6-C7-C8 -70°; S6-C7-C8-O9 21°, 0.0
2: C1-C2-C4-C5 176°; C2-C4-C5-S6 -71°; C4-C5-S6-C7 159°; C5-S6-C7-C8 -70°; S6-C7-C8-O9 175°; hydrogen bond O10-H···O3 2.02 Å, 0.9
3: C1-C2-C4-C5 60°; C2-C4-C5-S6 49°; C4-C5-S6-C7 47°; C5-S6-C7-C8 64°; S6-C7-C8-O9 -26°, 1.0
4: C1-C2-C4-C5 179°; C2-C4-C5-S6 178°; C4-C5-S6-C7 178°; C5-S6-C7-C8 -73°; S6-C7-C8-O9 88°, 1.7
5: C1-C2-C4-C5 175°; C2-C4-C5-S6 178°; C4-C5-S6-C7 179°; C5-S6-C7-C8 -69°; S6-C7-C8-O9 5°, 3.6

### CC(=O)CCSCC(C)C

1: C1-C2-C4-C5 -165°; C2-C4-C5-S6 87°; C4-C5-S6-C7 -74°; C5-S6-C7-C8 96°; S6-C7-C8-C9 69°, 0.0
2: C1-C2-C4-C5 54°; C2-C4-C5-S6 52°; C4-C5-S6-C7 53°; C5-S6-C7-C8 61°; S6-C7-C8-C9 -177°, 0.1
3: C1-C2-C4-C5 180°; C2-C4-C5-S6 -180°; C4-C5-S6-C7 -172°; C5-S6-C7-C8 -68°; S6-C7-C8-C9 176°, 0.3
4: C1-C2-C4-C5 -177°; C2-C4-C5-S6 176°; C4-C5-S6-C7 63°; C5-S6-C7-C8 59°; S6-C7-C8-C9 60°, 0.8
5: C1-C2-C4-C5 180°; C2-C4-C5-S6 179°; C4-C5-S6-C7 179°; C5-S6-C7-C8 -180°; S6-C7-C8-C9 173°, 2.4

### CC(=O)CCSCCC(C)=O

1: C1-C2-C4-C5 160°; C2-C4-C5-S6 -69°; C4-C5-S6-C7 -73°; C5-S6-C7-C8 142°; S6-C7-C8-C9 -71°, 0.0
2: C1-C2-C4-C5 180°; C2-C4-C5-S6 177°; C4-C5-S6-C7 -76°; C5-S6-C7-C8 140°; S6-C7-C8-C9 -73°, 4.8
3: C1-C2-C4-C5 -174°; C2-C4-C5-S6 -176°; C4-C5-S6-C7 99°; C5-S6-C7-C8 -62°; S6-C7-C8-C9 -55°, 6.7
4: C1-C2-C4-C5 -177°; C2-C4-C5-S6 -180°; C4-C5-S6-C7 -172°; C5-S6-C7-C8 -71°; S6-C7-C8-C9 -178°, 7.5